Calculated isomers (gas phase, 298.15 K)

**C6H12ClNOS (±1.9 kJ/mol)**

{"isomer": "CN(/C=C/CCl)C[S@@](C)=O", "enthalpy_above_the_lowest_of_these_kj_per_mol": 168}
{"isomer": "CN(C)CC(=O)SCCCl", "enthalpy_above_the_lowest_of_these_kj_per_mol": 51}
{"isomer": "CN(C)CSC(=O)CCCl", "enthalpy_above_the_lowest_of_these_kj_per_mol": 37}
{"isomer": "CSCC(=O)N(C)CCCl", "enthalpy_above_the_lowest_of_these_kj_per_mol": 0}

**C5H7BrO2 (±0.8 kJ/mol)**

{"isomer": "O=C(O)C[C@@H]1C[C@H]1Br", "enthalpy_above_the_lowest_of_these_kj_per_mol": 2}
{"isomer": "O=C(O)C[C@@H]1C[C@@H]1Br", "enthalpy_above_the_lowest_of_these_kj_per_mol": 0}

**C11H8N2O2 (±3 kJ/mol)**

{"isomer": "O=C(Oc1cccnc1)c1ccncc1", "enthalpy_above_the_lowest_of_these_kj_per_mol": 14}
{"isomer": "O=C(Oc1cnccn1)c1ccccc1", "enthalpy_above_the_lowest_of_these_kj_per_mol": 0}

**C6H8ClN3O (±2 kJ/mol)**

{"isomer": "CCOCc1ncnnc1Cl", "enthalpy_above_the_lowest_of_these_kj_per_mol": 212}
{"isomer": "C[C@@H](CO)c1nncc(Cl)n1", "enthalpy_above_the_lowest_of_these_kj_per_mol": 149}
{"isomer": "CC(=O)[C@@H](C)c1n[nH]nc1Cl", "enthalpy_above_the_lowest_of_these_kj_per_mol": 117}
{"isomer": "CC(=O)Nc1[nH]cc(Cl)c1N", "enthalpy_above_the_lowest_of_these_kj_per_mol": 0}

**C8H18N2O2Si (±1 kJ/mol)**

{"isomer": "C[Si](C)(C)[C@@H]1CCCN[C@@H]1[N+](=O)[O-]", "enthalpy_above_the_lowest_of_these_kj_per_mol": 0}
{"isomer": "C[Si](C)(C)[C@@H]1CCCN[C@H]1[N+](=O)[O-]", "enthalpy_above_the_lowest_of_these_kj_per_mol": 0}

**C13H24FNO3 (±1.2 kJ/mol)**

{"isomer": "CCO[C@@H](COC1CCCC1)[C@@]1(OC)CN[C@H]1F", "enthalpy_above_the_lowest_of_these_kj_per_mol": 7}
{"isomer": "CCO[C@@H](COC1CCCC1)[C@]1(OC)CN[C@H]1F", "enthalpy_above_the_lowest_of_these_kj_per_mol": 4}
{"isomer": "CCO[C@@H](COC1CCCC1)[C@@]1(OC)CN[C@@H]1F", "enthalpy_above_the_lowest_of_these_kj_per_mol": 1}
{"isomer": "CCO[C@@H](COC1CCCC1)[C@]1(OC)CN[C@@H]1F", "enthalpy_above_the_lowest_of_these_kj_per_mol": 0}

**C8H14O4S (±1 kJ/mol)**

{"isomer": "COC(=O)[C@@H]1CCC[C@@H]1S(C)(=O)=O", "enthalpy_above_the_lowest_of_these_kj_per_mol": 12}
{"isomer": "COC(=O)[C@@H]1CCC[C@H]1S(C)(=O)=O", "enthalpy_above_the_lowest_of_these_kj_per_mol": 0}

**C9H11ClN2 (±0.9 kJ/mol)**

{"isomer": "NC[N@@]1C[C@H]1c1ccc(Cl)cc1", "enthalpy_above_the_lowest_of_these_kj_per_mol": 14}
{"isomer": "NC[N@@]1C[C@@H]1c1ccc(Cl)cc1", "enthalpy_above_the_lowest_of_these_kj_per_mol": 0}